Geometry, computed (isolated molecules, Å, at the energy minimum)

15
C5H5ClN2O2
H -2.1308 -1.4918 -0.1744
Cl -2.0178 1.6511 -3.5694
O 1.3117 0.2481 0.8591
C -1.5941 0.7367 -2.1928
H 2.9779 0.5601 1.9474
H 1.5796 -0.0096 2.9020
N -2.3810 -0.2486 -1.7735
H 2.4646 -1.1498 1.8732
C -0.5934 -0.0763 -0.4304
C 0.2107 -0.4907 0.7244
C -0.4520 0.9009 -1.3944
N -1.7465 -0.7257 -0.6994
C 2.1353 -0.1196 1.9752
H 0.3433 1.6134 -1.5022
O -0.1073 -1.3983 1.4551
SMILES: COC(=O)c1cc(Cl)n[nH]1